Bond dissociation enthalpy by substituent, computed (isolated molecules, 298.15 K, ±0.017 eV)

{"substituent": "4-methoxyphenyl", "molecule": "COc1ccc(CC(O)O)cc1", "product": "[CH2]c1ccc(OC)cc1 + O[CH]O", "bond_dissociation_enthalpy_ev": 3.466}
{"substituent": "phenyl", "molecule": "OC(O)Cc1ccccc1", "product": "O[CH]O + [CH2]c1ccccc1", "bond_dissociation_enthalpy_ev": 3.474}
{"substituent": "ethynyl", "molecule": "C#CCC(O)O", "product": "C#C[CH2] + O[CH]O", "bond_dissociation_enthalpy_ev": 3.491}
{"substituent": "acetamido", "molecule": "CC(=O)NCC(O)O", "product": "[CH2]NC(C)=O + O[CH]O", "bond_dissociation_enthalpy_ev": 3.809}
{"substituent": "phenoxy", "molecule": "OC(O)COc1ccccc1", "product": "O[CH]O + [CH2]Oc1ccccc1", "bond_dissociation_enthalpy_ev": 3.843}
{"substituent": "silyl", "molecule": "OC(O)C[SiH3]", "product": "O[CH]O + [CH2][SiH3]", "bond_dissociation_enthalpy_ev": 3.853}
{"substituent": "carboxy", "molecule": "O=C(O)CC(O)O", "product": "[CH2]C(=O)O + O[CH]O", "bond_dissociation_enthalpy_ev": 3.861}
{"substituent": "trimethylsilyl", "molecule": "C[Si](C)(C)CC(O)O", "product": "[CH2][Si](C)(C)C + O[CH]O", "bond_dissociation_enthalpy_ev": 3.882}
{"substituent": "tert-butyl", "molecule": "CC(C)(C)CC(O)O", "product": "[CH2]C(C)(C)C + O[CH]O", "bond_dissociation_enthalpy_ev": 3.897}
{"substituent": "hydroxy", "molecule": "OCC(O)O", "product": "[CH2]O + O[CH]O", "bond_dissociation_enthalpy_ev": 3.926}
{"substituent": "bromo", "molecule": "OC(O)CBr", "product": "O[CH]O + [CH2]Br", "bond_dissociation_enthalpy_ev": 3.941}
{"substituent": "ethyl", "molecule": "CCCC(O)O", "product": "[CH2]CC + O[CH]O", "bond_dissociation_enthalpy_ev": 3.951}
{"substituent": "acetoxy", "molecule": "CC(=O)OCC(O)O", "product": "[CH2]OC(C)=O + O[CH]O", "bond_dissociation_enthalpy_ev": 3.954}
{"substituent": "nitro", "molecule": "O=[N+]([O-])CC(O)O", "product": "[CH2][N+](=O)[O-] + O[CH]O", "bond_dissociation_enthalpy_ev": 3.961}
{"substituent": "allyl", "molecule": "C=CCCC(O)O", "product": "[CH2]CC=C + O[CH]O", "bond_dissociation_enthalpy_ev": 3.984}
{"substituent": "H", "molecule": "CC(O)O", "product": "[CH3] + O[CH]O", "bond_dissociation_enthalpy_ev": 3.989}
{"substituent": "benzyl", "molecule": "OC(O)CCc1ccccc1", "product": "O[CH]O + [CH2]Cc1ccccc1", "bond_dissociation_enthalpy_ev": 3.992}
{"substituent": "trifluoromethyl", "molecule": "OC(O)CC(F)(F)F", "product": "O[CH]O + [CH2]C(F)(F)F", "bond_dissociation_enthalpy_ev": 3.993}
{"substituent": "carboxymethyl", "molecule": "O=C(O)CCC(O)O", "product": "[CH2]CC(=O)O + O[CH]O", "bond_dissociation_enthalpy_ev": 4.021}
{"substituent": "propargyl", "molecule": "C#CCCC(O)O", "product": "C#CC[CH2] + O[CH]O", "bond_dissociation_enthalpy_ev": 4.022}
{"substituent": "fluoromethyl", "molecule": "OC(O)CCF", "product": "O[CH]O + [CH2]CF", "bond_dissociation_enthalpy_ev": 4.031}
{"substituent": "methylsulfinyl", "molecule": "CS(=O)CC(O)O", "product": "[CH2]S(C)=O + O[CH]O", "bond_dissociation_enthalpy_ev": 4.052}
{"substituent": "hydroxymethyl", "molecule": "OCCC(O)O", "product": "[CH2]CO + O[CH]O", "bond_dissociation_enthalpy_ev": 4.059}
{"substituent": "2-oxopropyl", "molecule": "CC(=O)CCC(O)O", "product": "[CH2]CC(C)=O + O[CH]O", "bond_dissociation_enthalpy_ev": 4.062}
{"substituent": "aminomethyl", "molecule": "NCCC(O)O", "product": "[CH2]CN + O[CH]O", "bond_dissociation_enthalpy_ev": 4.121}